**Conformers, computed (isolated molecules, atoms numbered as in the SMILES, hydrogens last, from a machine-learned potential, ±0.1 kcal/mol)**

CC(=O)c1nc(Cc2ccccc2)c[nH]1:

conformer: shape | energy above the lowest (kcal/mol)
1: C1-C2-C4-N5 0°; N5-C6-C7-C8 -179°; C6-C7-C8-C9 -94° | 0.00
2: C1-C2-C4-N5 -1°; N5-C6-C7-C8 77°; C6-C7-C8-C9 -65° | 0.72
3: C1-C2-C4-N5 2°; N5-C6-C7-C8 69°; C6-C7-C8-C9 94° | 0.91
4: C1-C2-C4-N5 0°; N5-C6-C7-C8 -115°; C6-C7-C8-C9 -113° | 1.14

CC(=O)c1nc(F)c[nH]1:

1: C1-C2-C4-N5 0° | 0.00
2: C1-C2-C4-N5 -179° | 7.99

14
CC(=O)c1nc(F)c[nH]1 conformer 1, 0.00 kcal/mol
C -2.061 -0.326 -1.168
C -1.378 0.345 -0.018
O -1.942 1.078 0.774
C 0.062 0.093 0.149
N 0.839 -0.671 -0.608
C 2.049 -0.566 -0.040
F 3.091 -1.207 -0.540
C 2.054 0.251 1.064
N 0.754 0.662 1.163
H -1.943 -1.406 -1.087
H -1.587 -0.028 -2.102
H -3.111 -0.056 -1.170
H 2.831 0.551 1.740
H 0.342 1.279 1.842

14
CC(=O)c1nc(F)c[nH]1 conformer 2, 7.99 kcal/mol
C 0.680 -0.311 2.117
C -0.545 -0.621 1.287
O -1.508 -1.189 1.746
C -0.514 -0.191 -0.128
N -1.486 -0.352 -1.013
C -1.007 0.187 -2.140
F -1.729 0.199 -3.246
C 0.260 0.694 -2.000
N 0.559 0.438 -0.689
H 0.520 -0.686 3.122
H 1.565 -0.787 1.693
H 0.855 0.765 2.158
H 0.930 1.181 -2.681
H 1.417 0.674 -0.225

CC(=O)c1nc(O)c[nH]1:

1: C1-C2-C4-N5 0°; N5-C6-O7-H13 0° | 0.00
2: C1-C2-C4-N5 0°; N5-C6-O7-H13 179° | 3.46
3: C1-C2-C4-N5 -180°; N5-C6-O7-H13 0° | 7.20

15
CC(=O)c1nc(O)c[nH]1 conformer 1, 0.00 kcal/mol
C 1.953 -0.804 1.352
C 1.423 -0.809 -0.049
O 1.999 -1.332 -0.987
C 0.138 -0.138 -0.283
N -0.628 0.479 0.611
C -1.691 0.925 -0.095
O -2.699 1.610 0.480
C -1.594 0.589 -1.427
N -0.409 -0.092 -1.516
H 2.082 0.222 1.694
H 1.231 -1.271 2.021
H 2.898 -1.337 1.379
H -2.482 1.688 1.413
H -2.237 0.774 -2.265
H 0.017 -0.503 -2.329

15
CC(=O)c1nc(O)c[nH]1 conformer 2, 3.46 kcal/mol
C -2.577 0.299 0.199
C -1.314 1.062 -0.062
O -1.280 2.259 -0.283
C -0.057 0.301 -0.046
N 0.092 -0.997 0.180
C 1.421 -1.213 0.086
O 1.894 -2.466 0.271
C 2.104 -0.048 -0.198
N 1.127 0.909 -0.277
H -3.421 0.980 0.160
H -2.687 -0.492 -0.541
H -2.519 -0.188 1.171
H 2.845 -2.461 0.156
H 3.146 0.166 -0.344
H 1.224 1.891 -0.471

15
CC(=O)c1nc(O)c[nH]1 conformer 3, 7.20 kcal/mol
C 2.421 0.566 -0.220
C 1.151 0.572 -1.041
O 1.135 0.938 -2.194
C -0.076 0.105 -0.369
N -1.284 0.027 -0.911
C -2.083 -0.450 0.065
O -3.397 -0.662 -0.129
C -1.387 -0.678 1.230
N -0.101 -0.313 0.925
H 2.321 1.218 0.648
H 2.649 -0.441 0.132
H 3.237 0.921 -0.841
H -3.583 -0.408 -1.038
H -1.685 -1.046 2.193
H 0.682 -0.349 1.551

CC(C)(C)c1c[nH]c(C#N)n1:

1: C1-C2-C5-C6 120° | 0.00
2: C1-C2-C5-C6 180° | 1.77

CC(C)(C)c1c[nH]c(C(C)(C)C)n1:

1: C1-C2-C5-C6 -1°; N7-C8-C9-C10 -1° | 0.00
2: C1-C2-C5-C6 2°; N7-C8-C9-C10 21° | 0.16

CC(C)(C)c1c[nH]c(C=O)n1:

1: C1-C2-C5-C6 120°; N7-C8-C9-O10 0° | 0.00
2: C1-C2-C5-C6 60°; N7-C8-C9-O10 0° | 1.63
3: C1-C2-C5-C6 0°; N7-C8-C9-O10 180° | 6.28